# Bonds broken and formed, calculated (isolated molecules, 298.15 K, bond dissociation enthalpies in kJ/mol, from a machine-learned potential, ±1.9 kJ/mol)

CP(C)CCCO + CCl → CC(CCO)P(C)C + Cl; broken C-H in CP(C)CCCO 394.9, C-Cl in CCl 349.7; formed C-C in CC(CCO)P(C)C 344.3, H-Cl in Cl 431.1; ΔH 744.6 - 775.4 = -30.8 kJ/mol

C#CC=CN + Cl → NCl + C#CC=C; broken N-C in C#CC=CN 452.8, Cl-H in Cl 431.1; formed N-Cl in NCl 256.4, C-H in C#CC=C 472.7; ΔH 883.9 - 729.1 = 154.8 kJ/mol